Calculated geometry (isolated molecules, Å, at the energy minimum):

11
C3H4N2O2
C -1.36 1.58 -1.12
N -0.93 0.37 -0.72
O 1.73 -1.27 1.01
H 1.16 0.31 -0.89
C 0.39 0.29 -0.13
H 1.71 -2.09 1.52
N -1.69 2.62 -1.50
H 0.59 1.10 0.57
H -1.62 -0.21 -0.27
O -0.46 -1.71 0.89
C 0.48 -1.01 0.63
SMILES: N#CNCC(=O)O

46
C16H29N
N 2.99 1.58 2.74
H 3.14 -0.42 2.29
H 2.87 2.73 0.97
H 1.89 4.11 3.49
C 0.93 -1.51 2.29
C 1.06 0.01 2.31
H 3.95 1.42 2.98
C -2.27 -0.54 -2.70
H 1.25 -1.93 1.34
H -1.64 -4.40 -3.14
H -0.20 -1.01 -2.36
H 0.36 2.29 3.38
H -2.30 -2.92 -1.26
H -0.52 -3.19 -3.72
H 0.84 0.12 -0.57
H -3.18 -0.68 -4.65
C -1.47 -3.32 -3.21
H -1.44 -0.95 -4.64
H -2.09 0.53 -2.76
H -0.44 3.68 2.69
C -1.16 -1.20 -1.87
C -0.02 0.64 1.40
H -2.01 -0.71 0.10
C 2.89 2.87 2.06
C 1.69 3.71 2.50
H -0.11 -1.82 2.44
C -1.11 -0.61 -0.49
H -3.54 -2.86 -3.54
C -1.38 -2.71 -1.81
C -2.58 -2.66 -4.02
H 3.79 3.45 2.28
H -0.56 -3.17 -1.25
H 1.53 -1.95 3.08
C 0.36 2.96 2.52
H 1.62 4.57 1.82
H 0.87 0.34 3.33
C 0.09 2.17 1.23
H -3.22 -0.67 -2.18
H 0.87 2.38 0.49
C -2.37 -1.15 -4.10
H -0.98 0.42 1.88
H -0.84 2.51 0.76
C -0.06 0.02 0.03
C 2.51 0.42 2.00
H -2.63 -3.09 -5.02
H 2.64 0.55 0.91
SMILES: C[C@H]1CNCCCC[C@H]1/C=C/C1CCCCC1

46
C16H29N
H 1.38 -0.99 4.37
C 1.77 -1.77 -0.37
H -4.24 0.88 -2.11
H -2.38 0.49 -0.36
H -0.29 0.10 0.54
H -4.28 2.02 0.09
H 0.32 -2.84 3.66
C 0.59 -2.20 2.82
H 2.84 1.19 1.12
C 0.48 0.39 -0.17
H 1.45 -1.78 -1.42
C -2.95 2.30 -3.09
H 0.97 1.55 -1.82
H 1.87 -3.47 1.84
H 2.30 0.81 3.27
H -0.87 1.89 -3.51
C 2.53 0.16 1.28
H -2.80 3.38 -3.10
H -1.76 0.52 -2.86
C 1.77 0.13 2.60
C -1.63 1.60 -2.78
C -1.14 1.93 -1.36
H 0.61 -3.54 -0.26
C 3.14 -2.42 -0.31
H 3.88 -1.84 -0.87
C -3.53 2.29 -0.65
H 3.11 -3.42 -0.74
C -2.22 1.57 -0.34
H -0.25 -2.14 0.32
C -4.02 1.95 -2.06
C 1.83 -0.26 -0.03
H -3.29 2.02 -4.09
N 0.95 -3.07 1.71
C 0.19 1.27 -1.12
H -0.99 3.02 -1.32
H 3.51 -2.51 0.71
H -1.87 1.83 0.66
H -4.94 2.49 -2.27
H 2.61 -1.71 3.36
C 0.72 -2.63 0.35
H 0.77 0.56 2.47
H -3.37 3.37 -0.57
H 2.45 0.16 -0.82
H -0.32 -1.66 2.54
H 3.46 -0.41 1.39
C 1.64 -1.21 3.33
SMILES: C[C@H]1CNCCCC[C@@H]1/C=C/C1CCCCC1

27
C9H14O4
O 2.60 1.91 -0.38
C -0.43 -2.58 1.60
C -0.49 1.61 -2.30
H -1.37 -2.64 2.15
C 0.18 -0.52 1.75
H -2.09 -1.67 -0.74
O -2.12 1.43 -0.22
H 0.74 3.32 -1.95
H -1.40 2.21 -2.37
H 0.30 -1.54 -0.17
H 3.43 1.43 -0.48
C 0.56 2.35 -1.49
H 1.65 -2.10 2.10
H 0.92 0.22 1.48
H -2.53 -0.87 0.79
H 0.22 2.53 -0.48
H -0.12 1.36 -3.28
C -0.44 -1.39 0.62
O 2.26 0.87 -2.34
H -0.19 -3.56 1.21
O -0.80 0.35 -1.69
C 1.87 1.61 -1.48
C -1.62 0.41 -0.62
C 0.64 -1.83 2.42
H 0.59 -1.89 3.51
H -0.61 -0.04 2.33
C -1.76 -0.95 0.02
SMILES: O=C(O)CCOC(=O)CC1CCC1

22
C9H11NS
H 1.37 -1.76 -1.77
H 1.79 1.54 1.35
C 1.05 -1.26 0.27
H -0.64 -3.22 -2.01
C 0.85 1.81 0.89
H -2.15 0.58 -0.04
H 1.39 3.86 0.58
C -0.26 -2.95 -1.02
H -0.11 -0.85 -1.47
H -0.90 -1.09 1.13
H 0.42 -0.59 2.19
C 0.05 -0.57 1.17
H -2.37 2.94 -0.77
H -1.12 -2.87 -0.35
C 0.63 3.11 0.45
H 0.37 -3.76 -0.66
C -1.46 2.60 -0.29
C 0.53 -1.64 -1.09
S 2.57 -1.56 0.74
C -0.16 0.86 0.72
N -0.50 3.52 -0.13
C -1.33 1.28 0.11
SMILES: CCC(=S)Cc1ccncc1

46
C16H26N2O2
C 3.49 -0.49 -0.50
H -6.35 1.66 -2.39
H 1.95 -3.44 0.40
C -3.63 1.73 -0.88
O 4.34 -0.45 0.64
C 3.07 0.94 -0.81
H 3.32 -2.43 2.20
C 2.29 -1.41 -0.25
H -1.76 1.46 2.24
H -6.08 2.72 -0.98
C 2.79 -2.80 0.13
H 0.38 0.56 -0.52
N -5.64 0.68 -0.60
H -1.88 0.97 -1.87
O -4.39 2.12 -2.00
H -3.84 2.42 -0.05
C -1.99 0.46 0.28
H 1.81 2.50 -0.00
H 3.96 1.56 -0.90
C -1.18 1.04 1.41
H 1.74 -1.48 -1.19
C -5.71 1.85 -1.53
H 2.65 1.56 1.22
C -2.15 1.46 -0.94
H -1.53 2.34 -0.82
H 2.56 0.94 -1.77
H 0.49 -1.46 0.93
H 1.86 -0.76 1.77
C 1.36 -0.82 0.81
H 4.07 -0.89 -1.34
H 4.26 -3.71 1.44
C 4.89 -1.72 0.93
C 3.81 -2.73 1.27
H 5.57 -1.58 1.76
H 3.27 -3.25 -0.74
C -3.43 0.06 0.73
H -3.49 -0.98 1.04
H -1.48 -0.43 -0.09
N 0.08 1.13 1.51
H -3.91 -0.31 -1.32
H 5.47 -2.07 0.07
C 2.14 1.49 0.26
H -6.14 -0.10 -1.00
C -4.21 0.39 -0.53
H -3.77 0.68 1.55
C 0.92 0.60 0.44
SMILES: C(=N/[C@H]1CC[C@H]2OCCC[C@H]2C1)/[C@H]1C[C@H]2NCO[C@@H]2C1